Deprotonation enthalpies of OCNCC1CC1 (calculated, isolated molecules, 298.15 K, ±1.8 kJ/mol)

{"ion_formed": "[O-]CNCC1CC1", "atom": "O", "deprotonation_enthalpy_kj_per_mol": 1553.9}
{"ion_formed": "OC[N-]CC1CC1", "atom": "N", "deprotonation_enthalpy_kj_per_mol": 1584.2}